**Computed conformers (isolated molecules, atoms numbered as in the SMILES, hydrogens last, machine-learned potential, ±0.4 kJ/mol)**

c1ccc(-c2cccnc2C2CC2)cc1

{"conformer": "1", "shape": "C3-C4-C5-C6 54°; N9-C10-C11-C12 -28°", "energy_above_the_lowest_kj_per_mol": 0.00}
{"conformer": "2", "shape": "C3-C4-C5-C6 -127°; N9-C10-C11-C12 -43°", "energy_above_the_lowest_kj_per_mol": 14.14}

O=C[C@H]1C[C@H](C2CC2)OC1=O

{"conformer": "1", "shape": "O1-C2-C3-C4 2°; C4-C5-C6-C7 158°", "energy_above_the_lowest_kj_per_mol": 0.00}
{"conformer": "2", "shape": "O1-C2-C3-C4 4°; C4-C5-C6-C7 -80°", "energy_above_the_lowest_kj_per_mol": 1.96}
{"conformer": "3", "shape": "O1-C2-C3-C4 10°; C4-C5-C6-C7 -82°", "energy_above_the_lowest_kj_per_mol": 2.46}
{"conformer": "4", "shape": "O1-C2-C3-C4 9°; C4-C5-C6-C7 162°", "energy_above_the_lowest_kj_per_mol": 3.01}
{"conformer": "5", "shape": "O1-C2-C3-C4 9°; C4-C5-C6-C7 49°", "energy_above_the_lowest_kj_per_mol": 5.95}

O=C[C@H]1C[C@@H](C2CC2)OC1=O

{"conformer": "1", "shape": "O1-C2-C3-C4 9°; C4-C5-C6-C7 -90°", "energy_above_the_lowest_kj_per_mol": 0.00}
{"conformer": "2", "shape": "O1-C2-C3-C4 5°; C4-C5-C6-C7 -163°", "energy_above_the_lowest_kj_per_mol": 0.34}
{"conformer": "3", "shape": "O1-C2-C3-C4 16°; C4-C5-C6-C7 157°", "energy_above_the_lowest_kj_per_mol": 1.30}
{"conformer": "4", "shape": "O1-C2-C3-C4 10°; C4-C5-C6-C7 80°", "energy_above_the_lowest_kj_per_mol": 1.74}
{"conformer": "5", "shape": "O1-C2-C3-C4 8°; C4-C5-C6-C7 42°", "energy_above_the_lowest_kj_per_mol": 3.49}

Nc1c(NC(=O)c2cccc3ccccc23)ncc2c1CCSC2

{"conformer": "1", "shape": "H25-N1-C2-C3 170°; C2-C3-N4-C5 -49°; C3-N4-C5-O6 14°; N4-C5-C7-C8 50°; hydrogen bond N1-H···O6 1.84 Å", "energy_above_the_lowest_kj_per_mol": 0.00}
{"conformer": "2", "shape": "H25-N1-C2-C3 171°; C2-C3-N4-C5 -52°; C3-N4-C5-O6 16°; N4-C5-C7-C8 -128°; hydrogen bond N1-H···O6 1.85 Å", "energy_above_the_lowest_kj_per_mol": 1.03}
{"conformer": "3", "shape": "H25-N1-C2-C3 170°; C2-C3-N4-C5 -50°; C3-N4-C5-O6 7°; N4-C5-C7-C8 -42°; hydrogen bond N1-H···O6 1.86 Å", "energy_above_the_lowest_kj_per_mol": 5.31}
{"conformer": "4", "shape": "H25-N1-C2-C3 167°; C2-C3-N4-C5 -51°; C3-N4-C5-O6 14°; N4-C5-C7-C8 51°; hydrogen bond N1-H···O6 1.83 Å", "energy_above_the_lowest_kj_per_mol": 7.80}
{"conformer": "5", "shape": "H25-N1-C2-C3 -168°; C2-C3-N4-C5 53°; C3-N4-C5-O6 -16°; N4-C5-C7-C8 127°; hydrogen bond N1-H···O6 1.85 Å", "energy_above_the_lowest_kj_per_mol": 8.74}

CC(=O)[C@]1([Si](C)(C)C)CC[C@]2(F)CO[C@H]2C1

{"conformer": "1", "shape": "C1-C2-C4-Si5 -88°; C2-C4-Si5-C6 54°; C2 on C4 axial; Si5 on C4 equatorial; F12 on C11 axial; C13 on C11 equatorial; O14 on C15 equatorial", "energy_above_the_lowest_kj_per_mol": 0.00}
{"conformer": "2", "shape": "C1-C2-C4-Si5 94°; C2-C4-Si5-C6 -52°; C2 on C4 axial; Si5 on C4 equatorial; F12 on C11 axial; C13 on C11 equatorial; O14 on C15 equatorial", "energy_above_the_lowest_kj_per_mol": 1.83}
{"conformer": "3", "shape": "C1-C2-C4-Si5 77°; C2-C4-Si5-C6 -76°; C2 on C4 axial; Si5 on C4 equatorial; F12 on C11 axial; C13 on C11 equatorial; O14 on C15 equatorial", "energy_above_the_lowest_kj_per_mol": 8.62}

CC(=O)[C@]1([Si](C)(C)C)CC[C@@]2(F)CO[C@H]2C1

{"conformer": "1", "shape": "C1-C2-C4-Si5 -91°; C2-C4-Si5-C6 174°", "energy_above_the_lowest_kj_per_mol": 0.00}
{"conformer": "2", "shape": "C1-C2-C4-Si5 90°; C2-C4-Si5-C6 61°", "energy_above_the_lowest_kj_per_mol": 0.56}
{"conformer": "3", "shape": "C1-C2-C4-Si5 92°; C2-C4-Si5-C6 64°", "energy_above_the_lowest_kj_per_mol": 4.49}
{"conformer": "4", "shape": "C1-C2-C4-Si5 -94°; C2-C4-Si5-C6 173°", "energy_above_the_lowest_kj_per_mol": 4.97}
{"conformer": "5", "shape": "C1-C2-C4-Si5 -98°; C2-C4-Si5-C6 -179°", "energy_above_the_lowest_kj_per_mol": 7.61}